Computed reaction enthalpies from bond strengths (isolated molecules, 298.15 K, bond dissociation enthalpies in kJ/mol, ±2 kJ/mol)

CC(C)(C)COCCN + Br → CC(C)(C)COCCBr + N; broken C-N in CC(C)(C)COCCN 364.7, Br-H in Br 364.7; formed C-Br in CC(C)(C)COCCBr 298.1, N-H in N 448.6; ΔH 729.4 - 746.7 = -17.3 kJ/mol

FC(F)(F)OCCl + S → SCCl + OC(F)(F)F; broken C-O in FC(F)(F)OCCl 393.0, S-H in S 380.5; formed C-S in SCCl 297.5, O-H in OC(F)(F)F 500.1; ΔH 773.5 - 797.6 = -24.1 kJ/mol